# Computed bond dissociation enthalpy by substituent (gas phase, 298.15 K, ±0.019 eV)

| substituent | molecule | product | bond dissociation enthalpy (eV) |
| --- | --- | --- | --- |
| vinyl | C=CC1CCNC1 | C=C[C]1CCNC1 + [H] | 3.558 |
| formyl | O=CC1CCNC1 | O=C[C]1CCNC1 + [H] | 3.758 |
| acetyl | CC(=O)C1CCNC1 | CC(=O)[C]1CCNC1 + [H] | 3.794 |
| cyano | N#CC1CCNC1 | N#C[C]1CCNC1 + [H] | 3.870 |
| dimethylamino | CN(C)C1CCNC1 | CN(C)[C]1CCNC1 + [H] | 3.948 |
| methylthio | CSC1CCNC1 | CS[C]1CCNC1 + [H] | 3.950 |
| nitro | O=[N+]([O-])C1CCNC1 | O=[N+]([O-])[C]1CCNC1 + [H] | 4.059 |
| cyclopropyl | C1CC(C2CC2)CN1 | C1C[C](C2CC2)CN1 + [H] | 4.084 |
| ethyl | CCC1CCNC1 | CC[C]1CCNC1 + [H] | 4.160 |
| chloro | ClC1CCNC1 | Cl[C]1CCNC1 + [H] | 4.162 |
| bromo | BrC1CCNC1 | Br[C]1CCNC1 + [H] | 4.226 |
| methylsulfonyl | CS(=O)(=O)C1CCNC1 | CS(=O)(=O)[C]1CCNC1 + [H] | 4.257 |